## Bonds broken and formed, calculated (gas phase, 298.15 K, bond dissociation enthalpies in kJ/mol, machine-learned potential, ±2 kJ/mol)

ClCC=CC1CC1 + chlorine, ClCl → ClC=CC1CC1 + dichloromethane, ClCCl; broken C-C in ClCC=CC1CC1 414, Cl-Cl in chlorine, ClCl 242; formed C-Cl in ClC=CC1CC1 402, C-Cl in dichloromethane, ClCCl 330; ΔH 656 - 732 = -76 kJ/mol

Clc1ccc(C=CCBr)cc1 + methane, C → CC=Cc1ccc(Cl)cc1 + bromomethane, CBr; broken C-C in Clc1ccc(C=CCBr)cc1 423, C-H in methane, C 438; formed C-C in CC=Cc1ccc(Cl)cc1 425, C-H in bromomethane, CBr 421; ΔH 861 - 846 = 15 kJ/mol

Clc1ccc(CC=CBr)cc1 + bromine, BrBr → Clc1ccc(CBr)cc1 + BrC=CBr; broken C-C in Clc1ccc(CC=CBr)cc1 369, Br-Br in bromine, BrBr 192; formed C-Br in Clc1ccc(CBr)cc1 243, C-Br in BrC=CBr 326; ΔH 561 - 569 = -8 kJ/mol